**Calculated tautomeric equilibria (isolated molecules, 298.15 K, ±3 kJ/mol)**

tautomer A,tautomer B,ΔH (A to B) (kJ/mol),ΔG (A to B) (kJ/mol),B at equilibrium (%)
CC(=O)OCC(O)=Nc1cccc(C)c1,CC(=O)OCC(=O)Nc1cccc(C)c1,-50.4,-50.1,>99
C=C(O)OCC(O)=Nc1cccc(C)c1,CC(=O)OCC(=O)Nc1cccc(C)c1,-157.4,-160.6,>99
C=C(O)OCC(=O)Nc1cccc(C)c1,CC(=O)OCC(=O)Nc1cccc(C)c1,-106.5,-108.5,>99
CC(=O)OC=C(O)Nc1cccc(C)c1,CC(=O)OCC(=O)Nc1cccc(C)c1,-106.0,-103.4,>99